Reaction energies (computed, isolated molecules, 298.15 K, ±0.5 to 1 kcal/mol):

| reaction | type | reaction enthalpy (kcal/mol) | Gibbs energy of reaction (kcal/mol) |
| --- | --- | --- | --- |
| C=CCC(CC=O)C1CCC1 + ClCl (chlorine) → C=CCC(CC=O)C1CCC1Cl + Cl (hydrogen chloride) | chlorination of a saturated carbon | -33.0 | -32.1 |
| C=CCC(CC=O)C1CCC1 + [H][H] (hydrogen) → C=CCC(CCO)C1CCC1 | hydrogenation of the C=O bond | -15.2 | -6.0 |
| C=CCC(CC=O)C1CCC1 + [H][H] (hydrogen) → C=CCC(CC=O)C(C)CC | opening of the four-membered ring with hydrogen | -32.2 | -24.6 |
| C=CCC(CC=O)C1CCC1 + Br (hydrogen bromide) → CC(Br)CC(CC=O)C1CCC1 | addition of hydrogen bromide to the C=C bond | -18.8 | -7.3 |
| CC(CS)CCN + C (methane) → CCCCN + CCS | exchange of groups with methane | 4.5 | 1.6 |
| CC(CS)CCN + ClCl (chlorine) → CC(CCN)C(S)Cl + Cl (hydrogen chloride) | chlorination of a saturated carbon | -28.8 | -28.2 |
| CC(CS)CCN + C (methane) → CCC(C)CS + CN (methylamine) | exchange of groups with methane | 4.7 | 2.7 |
| CC(CS)CCN + ClCl (chlorine) → CC(CS)C(Cl)CN + Cl (hydrogen chloride) | chlorination of a saturated carbon | -32.5 | -31.9 |
| CCCC=Cc1cccc(-c2ccccc2)c1 + O[N+](=O)[O-] (nitric acid) → CCCC=Cc1ccc([N+](=O)[O-])c(-c2ccccc2)c1 + O (water) | nitration of the aromatic ring with nitric acid | -26.4 | -25.0 |
| CCCC=Cc1cccc(-c2ccccc2)c1 + Cl (hydrogen chloride) → CCCC(Cl)Cc1cccc(-c2ccccc2)c1 | addition of hydrogen chloride to the C=C bond | -13.4 | -1.7 |
| CCCC=Cc1cccc(-c2ccccc2)c1 + C (methane) → C=CCCC + Cc1cccc(-c2ccccc2)c1 | exchange of groups with methane | 7.2 | 4.2 |
| CCCC=Cc1cccc(-c2ccccc2)c1 + C (methane) → CC=Cc1cccc(-c2ccccc2)c1 + CCC (propane) | exchange of groups with methane | 2.7 | 0.9 |